Bonds broken and formed, computed (isolated molecules, 298.15 K, bond dissociation enthalpies in kJ/mol, ±1.9 kJ/mol)

CC=CC(=O)CF + Br → O=C(C=CCBr)CF + [H][H]; broken C-H in CC=CC(=O)CF 352.1, Br-H in Br 364.7; formed C-Br in O=C(C=CCBr)CF 215.5, H-H in [H][H] 435.4; ΔH 716.8 - 650.9 = 65.9 kJ/mol